# Conformers, computed (gas phase, atoms numbered as in the SMILES, hydrogens last, ±0.1 kcal/mol)

## Cc1nc(C(=O)N(CC(=O)C2CC2)c2c(O)cncc2Br)n[nH]1

conformer: shape | relative energy (kcal/mol)
- 1: N3-C4-C5-O6 32°; C4-C5-N7-C8 -178°; C5-N7-C8-C9 -72°; N7-C8-C9-O10 -15°; C8-C9-C11-C12 150°; hydrogen bond O16-H···O10 1.77 Å | 0.00
- 2: N3-C4-C5-O6 -145°; C4-C5-N7-C8 -179°; C5-N7-C8-C9 69°; N7-C8-C9-O10 31°; C8-C9-C11-C12 144°; hydrogen bond O16-H···O10 1.81 Å | 0.05
- 3: N3-C4-C5-O6 -34°; C4-C5-N7-C8 179°; C5-N7-C8-C9 -69°; N7-C8-C9-O10 -31°; C8-C9-C11-C12 -148°; hydrogen bond O16-H···O10 1.80 Å | 0.35
- 4: N3-C4-C5-O6 -31°; C4-C5-N7-C8 179°; C5-N7-C8-C9 -68°; N7-C8-C9-O10 -34°; C8-C9-C11-C12 149°; hydrogen bond O16-H···O10 1.79 Å | 0.38
- 5: N3-C4-C5-O6 -18°; C4-C5-N7-C8 -7°; C5-N7-C8-C9 87°; N7-C8-C9-O10 10°; C8-C9-C11-C12 148°; hydrogen bond O16-H···O10 1.81 Å | 3.65

## Cc1nc(C(=O)Nc2nc(SCC(C)(C)C)no2)ns1

- 1: N3-C4-C5-O6 1°; C4-C5-N7-C8 180°; C5-N7-C8-N9 -178°; N9-C10-S11-C12 -179°; C10-S11-C12-C13 -177° | 0.00
- 2: N3-C4-C5-O6 -180°; C4-C5-N7-C8 -180°; C5-N7-C8-N9 180°; N9-C10-S11-C12 -180°; C10-S11-C12-C13 180° | 0.13
- 3: N3-C4-C5-O6 -179°; C4-C5-N7-C8 179°; C5-N7-C8-N9 -4°; N9-C10-S11-C12 22°; C10-S11-C12-C13 91° | 0.24
- 4: N3-C4-C5-O6 0°; C4-C5-N7-C8 179°; C5-N7-C8-N9 -177°; N9-C10-S11-C12 29°; C10-S11-C12-C13 89° | 0.37
- 5: N3-C4-C5-O6 2°; C4-C5-N7-C8 179°; C5-N7-C8-N9 -4°; N9-C10-S11-C12 21°; C10-S11-C12-C13 91° | 0.54

## Cc1nc(C(=O)O)[nH]c1C(F)F

- 1: N3-C4-C5-O6 180°; C4-C5-O7-H16 0°; N8-C9-C10-F11 56°; hydrogen bond O7-H···N3 2.17 Å | 0.00
- 2: N3-C4-C5-O6 180°; C4-C5-O7-H16 180°; N8-C9-C10-F11 -61° | 2.54
- 3: N3-C4-C5-O6 0°; C4-C5-O7-H16 180°; N8-C9-C10-F11 68° | 3.75

## Cc1nc(C(=O)O)c(S(=O)(=O)CCCO)[nH]1

- 1: N3-C4-C5-O6 173°; C4-C5-O7-H20 1°; C4-C8-S9-O10 175°; C8-S9-C12-C13 49°; S9-C12-C13-C14 71°; hydrogen bond O7-H···N3 2.09 Å; hydrogen bond O15-H···O10 1.89 Å | 0.00
- 2: N3-C4-C5-O6 174°; C4-C5-O7-H20 1°; C4-C8-S9-O10 176°; C8-S9-C12-C13 176°; S9-C12-C13-C14 73°; hydrogen bond O7-H···N3 2.09 Å; hydrogen bond O15-H···O11 1.96 Å | 1.26
- 3: N3-C4-C5-O6 -175°; C4-C5-O7-H20 -1°; C4-C8-S9-O10 -176°; C8-S9-C12-C13 170°; S9-C12-C13-C14 69°; hydrogen bond O7-H···N3 2.08 Å | 1.62
- 4: N3-C4-C5-O6 -175°; C4-C5-O7-H20 -1°; C4-C8-S9-O10 166°; C8-S9-C12-C13 60°; S9-C12-C13-C14 74°; hydrogen bond O7-H···N3 2.03 Å; hydrogen bond O15-H···O6 2.18 Å | 2.09
- 5: N3-C4-C5-O6 -175°; C4-C5-O7-H20 -1°; C4-C8-S9-O10 56°; C8-S9-C12-C13 167°; S9-C12-C13-C14 66°; hydrogen bond O7-H···N3 2.09 Å | 2.95

## Cc1nc(C(=O)O)c(S[C@@H]2CNC[C@@H]2OC[C@@H]2CCSN2)[nH]1

- 1: N3-C4-C5-O6 -173°; C4-C5-O7-H26 -1°; C4-C8-S9-C10 -100°; C8-S9-C10-C11 51°; C13-C14-O15-C16 156°; hydrogen bond O7-H···N3 2.04 Å | 0.00
- 2: N3-C4-C5-O6 174°; C4-C5-O7-H26 0°; C4-C8-S9-C10 64°; C8-S9-C10-C11 -179°; C13-C14-O15-C16 161°; hydrogen bond O7-H···N3 2.06 Å | 3.79
- 3: N3-C4-C5-O6 -176°; C4-C5-O7-H26 -1°; C4-C8-S9-C10 139°; C8-S9-C10-C11 -158°; C13-C14-O15-C16 61°; hydrogen bond O7-H···N3 2.07 Å; hydrogen bond N22-H···O15 1.89 Å | 3.85
- 4: N3-C4-C5-O6 172°; C4-C5-O7-H26 0°; C4-C8-S9-C10 63°; C8-S9-C10-C11 178°; C13-C14-O15-C16 164°; hydrogen bond O7-H···N3 2.06 Å | 4.18

## Cc1nc(C(=O)O)c(S[C@@H]2CNC[C@@H]2OC[C@H]2CCSN2)[nH]1

- 1: N3-C4-C5-O6 170°; C4-C5-O7-H26 2°; C4-C8-S9-C10 78°; C8-S9-C10-C11 175°; C13-C14-O15-C16 80°; hydrogen bond O7-H···N3 2.06 Å | 0.00
- 2: N3-C4-C5-O6 175°; C4-C5-O7-H26 1°; C4-C8-S9-C10 61°; C8-S9-C10-C11 172°; C13-C14-O15-C16 -57°; hydrogen bond O7-H···N3 2.06 Å | 1.75
- 3: N3-C4-C5-O6 -174°; C4-C5-O7-H26 -1°; C4-C8-S9-C10 -85°; C8-S9-C10-C11 32°; C13-C14-O15-C16 75°; hydrogen bond O7-H···N3 2.05 Å | 4.91
- 4: N3-C4-C5-O6 176°; C4-C5-O7-H26 1°; C4-C8-S9-C10 55°; C8-S9-C10-C11 162°; C13-C14-O15-C16 95°; hydrogen bond O7-H···N3 2.06 Å | 5.44